Calculated positions (Å) and forces (eV/Å, ±0.009), one bond to hydrogen stretched or pressed. Atoms in the order of the SMILES, hydrogens last

molecule	bond	relaxed length (Å)	length (Å)	force on H, away from its neighbour (eV/Å)	energy above the relaxed shape (eV)
CO[C@](O)(CF)Cc1ccc(N)cc1	N12–H25	1.007	1.309	-5.568	1.151
N/C=C\[C@H]1C[C@H]1[SiH3]	C5–H14	1.081	0.952	6.585	0.375
C=CC[C@H](C=C)O/C=C\CO	C3–H15	1.090	1.200	-2.625	0.159
COC[C@H]1CC[C@H](CCl)C1	C5–H17	1.091	1.200	-2.617	0.159
OB(O)C=C=CF	O3–H9	0.957	1.148	-5.348	0.635
CP(C)C1CCCC1	C5–H16	1.089	1.416	-4.426	0.983

CO[C@](O)(CF)Cc1ccc(N)cc1

{"atoms": ["C", "O", "C", "O", "C", "F", "C", "C", "C", "C", "C", "N", "C", "C", "H", "H", "H", "H", "H", "H", "H", "H", "H", "H", "H", "H", "H", "H"],
 "positions": [[1.265, 0.332, 3.055], [0.323, -0.057, 2.069], [-0.428, 0.984, 1.506], [0.389, 1.932, 0.867], [-1.17, 1.802, 2.552], [-1.964, 0.974, 3.32], [-1.395, 0.313, 0.529], [-0.691, -0.286, -0.655], [-0.604, 0.413, -1.859], [0.074, -0.109, -2.955], [0.684, -1.36, -2.874], [1.413, -1.872, -3.951], [0.605, -2.065, -1.67], [-0.071, -1.535, -0.582], [1.854, 1.185, 2.722], [1.92, -0.521, 3.203], [0.773, 0.568, 4.0], [0.728, 1.518, 0.066], [-1.805, 2.535, 2.059], [-0.467, 2.315, 3.206], [-1.949, -0.443, 1.083], [-2.104, 1.069, 0.189], [-1.084, 1.38, -1.947], [0.125, 0.453, -3.878], [1.032, -1.419, -5.118], [1.488, -2.875, -3.957], [1.08, -3.035, -1.591], [-0.114, -2.092, 0.343]],
 "forces": [[-0.002, -0.022, 0.007], [0.005, -0.019, 0.007], [-0.014, 0.015, -0.004], [-0.006, 0.008, 0.022], [0.033, 0.023, -0.009], [-0.01, -0.016, 0.021], [-0.023, -0.008, 0.004], [0.006, 0.001, -0.005], [0.029, 0.01, 0.004], [-0.025, 0.029, 0.086], [-0.211, 0.136, -0.345], [-1.061, 2.12, -4.381], [0.039, -0.094, -0.017], [0.019, 0.029, 0.004], [0.012, 0.016, -0.004], [-0.006, 0.01, -0.001], [0.0, -0.006, 0.003], [0.006, 0.0, -0.024], [-0.006, 0.002, -0.008], [-0.007, -0.003, -0.008], [-0.001, -0.007, 0.003], [0.003, 0.004, 0.003], [0.003, -0.004, -0.003], [-0.007, -0.024, -0.027], [1.414, -2.082, 4.973], [-0.172, -0.11, -0.299], [-0.018, -0.006, 0.007], [0.003, -0.002, -0.005]]}

N/C=C\[C@H]1C[C@H]1[SiH3]

{"atoms": ["N", "C", "C", "C", "C", "C", "Si", "H", "H", "H", "H", "H", "H", "H", "H", "H", "H", "H"],
 "positions": [[2.383, 0.473, 0.399], [1.35, 0.954, 1.194], [0.178, 0.328, 1.369], [-0.14, -0.943, 0.671], [-1.553, -1.298, 0.356], [-0.626, -0.907, -0.779], [-0.88, 0.716, -1.635], [2.991, 1.183, 0.027], [2.088, -0.175, -0.314], [1.574, 1.865, 1.731], [-0.537, 0.747, 2.062], [0.51, -1.779, 0.902], [-1.849, -2.334, 0.426], [-2.223, -0.67, 0.607], [-0.295, -1.733, -1.398], [0.399, 1.421, -1.87], [-1.514, 0.482, -2.95], [-1.766, 1.585, -0.835]],
 "forces": [[0.032, 0.036, -0.004], [-0.02, -0.007, 0.001], [-0.028, -0.032, -0.004], [0.06, -0.038, -0.021], [4.441, -4.249, -1.655], [0.046, -0.031, -0.022], [-0.005, 0.005, 0.004], [-0.009, -0.021, 0.007], [-0.011, -0.007, -0.004], [0.01, 0.005, 0.003], [0.003, 0.015, 0.004], [0.015, 0.004, -0.012], [0.082, -0.043, -0.026], [-4.624, 4.36, 1.723], [0.012, 0.005, 0.01], [-0.001, -0.003, 0.003], [-0.004, 0.002, 0.0], [0.003, -0.001, -0.008]]}

C=CC[C@H](C=C)O/C=C\CO

{"atoms": ["C", "C", "C", "C", "C", "C", "O", "C", "C", "C", "O", "H", "H", "H", "H", "H", "H", "H", "H", "H", "H", "H", "H", "H", "H"],
 "positions": [[-3.528, 0.345, -1.31], [-2.285, 0.663, -0.954], [-1.801, 0.669, 0.462], [-0.662, -0.315, 0.696], [-0.229, -0.335, 2.128], [-0.31, -1.41, 2.908], [0.41, 0.114, -0.153], [1.438, -0.771, -0.268], [2.5, -0.531, -1.039], [2.708, 0.722, -1.823], [3.88, 1.422, -1.408], [-3.836, 0.35, -2.345], [-4.272, 0.076, -0.571], [-1.558, 0.927, -1.713], [-2.7, 0.392, 1.207], [-1.437, 1.664, 0.734], [-0.977, -1.319, 0.39], [0.155, 0.603, 2.516], [-0.688, -2.349, 2.524], [-0.01, -1.382, 3.944], [1.338, -1.686, 0.304], [3.271, -1.288, -1.072], [2.873, 0.493, -2.874], [1.827, 1.361, -1.749], [3.808, 1.559, -0.461]],
 "forces": [[0.009, 0.002, -0.002], [-0.104, -0.029, 0.08], [-1.755, -0.536, 1.414], [-0.078, -0.072, 0.081], [0.004, 0.015, 0.014], [0.019, 0.02, -0.015], [-0.011, 0.015, -0.005], [-0.016, 0.029, -0.007], [0.025, -0.022, 0.001], [-0.016, 0.0, 0.006], [-0.003, -0.002, 0.012], [0.002, -0.002, -0.015], [0.006, 0.004, 0.0], [0.018, 0.002, 0.009], [1.977, 0.606, -1.617], [-0.073, -0.02, 0.059], [0.005, 0.015, 0.002], [-0.003, -0.01, -0.004], [-0.012, -0.021, -0.001], [0.002, 0.0, 0.004], [-0.005, -0.011, 0.008], [-0.011, 0.014, -0.004], [0.007, 0.003, -0.008], [0.009, 0.002, 0.001], [0.002, -0.002, -0.011]]}

COC[C@H]1CC[C@H](CCl)C1

{"atoms": ["C", "O", "C", "C", "C", "C", "C", "C", "Cl", "C", "H", "H", "H", "H", "H", "H", "H", "H", "H", "H", "H", "H", "H", "H", "H"],
 "positions": [[-0.374, 2.508, -2.379], [-0.185, 1.548, -1.367], [0.375, 0.359, -1.88], [0.569, -0.628, -0.748], [1.559, -0.128, 0.321], [1.013, -0.675, 1.635], [-0.494, -0.499, 1.468], [-1.34, -1.288, 2.437], [-1.099, -0.749, 4.129], [-0.743, -0.937, 0.017], [-1.046, 2.134, -3.157], [-0.816, 3.387, -1.917], [0.578, 2.784, -2.843], [1.339, 0.578, -2.361], [-0.291, -0.062, -2.644], [0.951, -1.548, -1.195], [1.534, 1.071, 0.349], [2.582, -0.441, 0.116], [1.241, -1.743, 1.729], [1.407, -0.171, 2.516], [-0.735, 0.563, 1.566], [-2.401, -1.176, 2.231], [-1.078, -2.344, 2.41], [-0.949, -2.01, -0.012], [-1.598, -0.423, -0.418]],
 "forces": [[0.007, -0.006, 0.008], [-0.022, -0.002, -0.017], [0.008, 0.012, -0.033], [0.003, 0.119, 0.037], [-0.076, 2.298, 0.06], [0.003, 0.114, 0.038], [-0.003, -0.004, 0.018], [-0.009, -0.001, -0.004], [0.005, 0.003, -0.002], [0.017, -0.015, 0.004], [-0.004, 0.002, -0.003], [0.003, -0.004, 0.003], [-0.006, 0.002, -0.001], [-0.018, -0.006, 0.013], [0.004, 0.002, 0.0], [0.023, 0.002, 0.003], [0.07, -2.615, -0.064], [0.001, 0.102, 0.0], [0.009, 0.008, -0.022], [-0.013, -0.021, -0.025], [0.006, -0.009, -0.004], [0.007, 0.001, -0.001], [-0.008, 0.001, 0.002], [0.004, 0.01, 0.003], [-0.009, 0.007, -0.01]]}

OB(O)C=C=CF

{"atoms": ["O", "B", "O", "C", "C", "C", "F", "H", "H", "H", "H"],
 "positions": [[-1.64, -1.482, 1.203], [-0.541, -0.898, 0.643], [0.734, -1.358, 0.768], [-0.794, 0.394, -0.197], [0.176, 1.08, -0.754], [1.161, 1.712, -1.329], [1.824, 2.71, -0.708], [-1.47, -2.268, 1.722], [0.856, -2.308, 1.401], [-1.812, 0.751, -0.32], [1.524, 1.51, -2.324]],
 "forces": [[-0.108, 0.038, -0.008], [-0.064, -0.299, 0.223], [0.845, -4.2, 2.745], [0.062, 0.016, -0.023], [-0.01, 0.0, -0.003], [0.003, 0.008, -0.004], [0.002, 0.002, 0.001], [0.028, 0.025, -0.027], [-0.758, 4.424, -2.915], [-0.002, -0.012, 0.011], [0.002, -0.003, 0.001]]}

CP(C)C1CCCC1

{"atoms": ["C", "P", "C", "C", "C", "C", "C", "C", "H", "H", "H", "H", "H", "H", "H", "H", "H", "H", "H", "H", "H", "H", "H"],
 "positions": [[-0.263, -0.864, 2.581], [0.948, -0.054, 1.46], [0.732, 1.682, 2.026], [-0.052, 0.002, -0.084], [0.614, 0.801, -1.208], [-0.128, 0.359, -2.48], [-0.685, -1.052, -2.172], [-0.236, -1.371, -0.736], [0.108, -0.819, 3.604], [-1.242, -0.382, 2.539], [-0.371, -1.914, 2.312], [-0.318, 1.98, 2.027], [1.293, 2.353, 1.377], [1.129, 1.785, 3.035], [-1.036, 0.435, 0.137], [0.562, 2.201, -1.003], [1.668, 0.513, -1.266], [0.528, 0.363, -3.349], [-0.944, 1.047, -2.693], [-0.328, -1.799, -2.878], [-1.773, -1.049, -2.231], [0.727, -1.887, -0.746], [-0.945, -2.006, -0.205]],
 "forces": [[-0.013, -0.003, -0.003], [0.022, 0.058, 0.006], [0.028, -0.02, 0.017], [-0.045, 0.271, 0.121], [-0.265, 3.456, 0.497], [-0.064, 0.279, -0.013], [0.018, -0.005, 0.031], [0.037, 0.036, -0.043], [0.002, 0.004, 0.0], [0.005, 0.0, -0.004], [-0.004, -0.012, -0.002], [-0.005, 0.006, -0.011], [-0.01, -0.007, 0.0], [-0.006, -0.01, 0.012], [0.013, -0.024, -0.01], [0.222, -4.374, -0.642], [0.0, 0.323, 0.051], [0.028, 0.014, 0.007], [0.008, -0.027, -0.012], [0.003, 0.007, -0.007], [0.011, 0.008, 0.001], [0.002, -0.011, -0.003], [0.012, 0.029, 0.006]]}